# Conformers (calculated, gas phase, atoms numbered as in the SMILES, hydrogens last, ±0.1 kcal/mol)

## CS(=O)(=O)C[C@](O)(C#N)c1ccco1

| conformer | shape | relative energy (kcal/mol) |
| --- | --- | --- |
| 1 | C1-S2-C5-C6 87°; S2-C5-C6-O7 61°; C5-C6-O7-H20 -51°; C5-C6-C10-C11 -122°; hydrogen bond O7-H···O3 1.89 Å | 0.00 |
| 2 | C1-S2-C5-C6 -79°; S2-C5-C6-O7 -61°; C5-C6-O7-H20 46°; C5-C6-C10-C11 -127°; hydrogen bond O7-H···O3 1.87 Å | 0.46 |
| 3 | C1-S2-C5-C6 160°; S2-C5-C6-O7 -66°; C5-C6-O7-H20 51°; C5-C6-C10-C11 -127°; hydrogen bond O7-H···O3 1.90 Å | 2.87 |

## CSC[C@](N)(O)CO

| conformer | shape | relative energy (kcal/mol) |
| --- | --- | --- |
| 1 | C1-S2-C3-C4 -83°; S2-C3-C4-N5 -172°; C3-C4-N5-H14 -55°; C3-C4-O6-H16 -104°; C3-C4-C7-O8 84°; hydrogen bond O6-H···O8 2.01 Å | 0.00 |
| 2 | C1-S2-C3-C4 81°; S2-C3-C4-N5 55°; C3-C4-N5-H14 -64°; C3-C4-O6-H16 -163°; C3-C4-C7-O8 174°; hydrogen bond O6-H···O8 2.23 Å; hydrogen bond O8-H···N5 2.28 Å | 0.17 |
| 3 | C1-S2-C3-C4 165°; S2-C3-C4-N5 65°; C3-C4-N5-H14 -163°; C3-C4-O6-H16 42°; C3-C4-C7-O8 -64°; hydrogen bond O8-H···N5 2.24 Å | 0.40 |
| 4 | C1-S2-C3-C4 167°; S2-C3-C4-N5 -67°; C3-C4-N5-H14 40°; C3-C4-O6-H16 90°; C3-C4-C7-O8 179° | 0.87 |
| 5 | C1-S2-C3-C4 82°; S2-C3-C4-N5 56°; C3-C4-N5-H14 178°; C3-C4-O6-H16 -166°; C3-C4-C7-O8 175°; hydrogen bond O6-H···O8 2.21 Å | 0.95 |

19
CSC[C@](N)(O)CO conformer 1, 0.00 kcal/mol
C -1.563 0.979 1.929
S -1.896 -0.198 0.605
C -0.305 -1.043 0.466
C 0.764 -0.354 -0.385
N 1.856 -1.283 -0.505
O 1.174 0.858 0.236
C 0.272 -0.032 -1.802
O -0.434 1.194 -1.852
H -0.799 1.696 1.648
H -1.253 0.445 2.825
H -2.501 1.492 2.127
H -0.526 -2.016 0.028
H 0.085 -1.201 1.473
H 2.174 -1.569 0.413
H 2.637 -0.823 -0.956
H 0.754 1.567 -0.268
H -0.328 -0.862 -2.179
H 1.138 0.087 -2.452
H -1.249 1.061 -1.350

19
CSC[C@](N)(O)CO conformer 2, 0.17 kcal/mol
C 0.609 1.393 -2.466
S -0.646 1.836 -1.249
C -1.008 0.225 -0.526
C -0.025 -0.254 0.538
N 0.179 0.676 1.644
O 1.214 -0.460 -0.095
C -0.502 -1.564 1.158
O 0.487 -2.055 2.040
H 0.803 2.293 -3.045
H 0.228 0.621 -3.130
H 1.519 1.054 -1.984
H -1.080 -0.516 -1.323
H -1.994 0.327 -0.070
H 0.605 1.518 1.274
H -0.714 0.951 2.038
H 1.731 -1.007 0.509
H -0.641 -2.314 0.382
H -1.455 -1.406 1.675
H 0.692 -1.318 2.629

19
CSC[C@](N)(O)CO conformer 3, 0.40 kcal/mol
C -0.024 -2.949 1.161
S 0.770 -1.803 0.023
C -0.306 -0.367 0.284
C 0.343 0.886 -0.290
N 0.457 0.759 -1.731
O 1.572 1.161 0.360
C -0.524 2.112 -0.018
O -1.768 2.017 -0.670
H -0.004 -2.555 2.174
H -1.050 -3.139 0.855
H 0.538 -3.878 1.125
H -1.276 -0.531 -0.180
H -0.436 -0.227 1.357
H 1.119 1.444 -2.072
H 0.785 -0.158 -2.007
H 2.036 0.324 0.481
H 0.041 2.992 -0.342
H -0.710 2.201 1.050
H -1.564 1.710 -1.561

19
CSC[C@](N)(O)CO conformer 4, 0.87 kcal/mol
C -0.920 2.453 1.848
S -0.834 1.631 0.249
C 0.237 0.251 0.724
C 0.265 -0.847 -0.332
N -1.031 -1.477 -0.430
O 1.205 -1.838 0.077
C 0.806 -0.343 -1.667
O 0.846 -1.394 -2.609
H -1.529 3.344 1.719
H 0.073 2.747 2.182
H -1.385 1.804 2.587
H -0.138 -0.180 1.653
H 1.255 0.604 0.885
H -1.766 -0.785 -0.355
H -1.114 -1.930 -1.333
H 0.697 -2.469 0.596
H 1.798 0.090 -1.510
H 0.150 0.424 -2.072
H 1.386 -2.084 -2.212

## Clc1ccc2cc(Cc3ccccc3)oc2c1

| conformer | shape | relative energy (kcal/mol) |
| --- | --- | --- |
| 1 | C6-C7-C8-C9 0°; C7-C8-C9-C10 93° | 0.00 |
| 2 | C6-C7-C8-C9 110°; C7-C8-C9-C10 -51° | 0.71 |
| 3 | C6-C7-C8-C9 115°; C7-C8-C9-C10 -76° | 0.73 |
| 4 | C6-C7-C8-C9 -109°; C7-C8-C9-C10 -78° | 0.80 |

## C#Cc1cc(O)c(C#CCl)c(Cn2nnc(Br)n2)c1N

| conformer | shape | relative energy (kcal/mol) |
| --- | --- | --- |
| 1 | C4-C5-O6-H23 180°; C7-C11-C12-N13 97°; C11-C12-N13-N14 -106°; C11-C19-N20-H26 176°; hydrogen bond N20-H···N18 2.20 Å | 0.00 |
| 2 | C4-C5-O6-H23 -180°; C7-C11-C12-N13 -99°; C11-C12-N13-N14 -85°; C11-C19-N20-H26 -174°; hydrogen bond N20-H···N14 2.21 Å | 0.26 |
| 3 | C4-C5-O6-H23 -180°; C7-C11-C12-N13 -100°; C11-C12-N13-N14 -89°; C11-C19-N20-H26 -173°; hydrogen bond N20-H···N14 2.20 Å | 0.27 |

## COc1ccc(S)nn1

| conformer | shape | relative energy (kcal/mol) |
| --- | --- | --- |
| 1 | C1-O2-C3-C4 -180°; C5-C6-S7-H15 -179° | 0.00 |
| 2 | C1-O2-C3-C4 -179°; C5-C6-S7-H15 0° | 1.52 |
| 3 | C1-O2-C3-C4 0°; C5-C6-S7-H15 179° | 5.41 |

15
COc1ccc(S)nn1 conformer 1, 0.00 kcal/mol
C -2.123 -1.065 1.541
O -1.862 -0.688 0.188
C -0.636 -0.208 -0.064
C -0.367 0.171 -1.394
C 0.878 0.659 -1.652
C 1.778 0.741 -0.567
S 3.396 1.370 -0.855
N 1.469 0.370 0.659
N 0.237 -0.114 0.914
H -1.438 -1.847 1.860
H -2.013 -0.210 2.205
H -3.146 -1.424 1.543
H -1.129 0.067 -2.151
H 1.175 0.973 -2.642
H 3.781 1.205 0.415

15
COc1ccc(S)nn1 conformer 2, 1.52 kcal/mol
C -2.552 1.217 -0.683
O -1.869 -0.039 -0.703
C -0.616 -0.035 -0.228
C 0.077 -1.261 -0.268
C 1.353 -1.261 0.211
C 1.858 -0.037 0.701
S 3.487 0.141 1.349
N 1.158 1.079 0.714
N -0.102 1.080 0.240
H -2.640 1.590 0.334
H -2.018 1.950 -1.282
H -3.530 1.013 -1.105
H -0.404 -2.142 -0.665
H 1.957 -2.157 0.217
H 3.841 -1.136 1.172

15
COc1ccc(S)nn1 conformer 3, 5.41 kcal/mol
C 1.564 2.027 1.062
O 1.436 1.444 -0.223
C 0.542 0.447 -0.360
C -0.254 -0.044 0.685
C -1.118 -1.065 0.377
C -1.131 -1.527 -0.943
S -2.217 -2.834 -1.397
N -0.350 -1.019 -1.889
N 0.489 -0.029 -1.595
H 0.625 2.479 1.388
H 2.318 2.798 0.961
H 1.893 1.293 1.799
H -0.199 0.354 1.686
H -1.767 -1.498 1.125
H -1.831 -2.824 -2.677

## NC(=O)CC(=O)OCC(F)(F)F

| conformer | shape | relative energy (kcal/mol) |
| --- | --- | --- |
| 1 | H13-N1-C2-O3 -6°; N1-C2-C4-C5 -32°; C2-C4-C5-O6 32°; C4-C5-O7-C8 -175°; C5-O7-C8-C9 102°; hydrogen bond N1-H···O6 2.02 Å | 0.00 |
| 2 | H13-N1-C2-O3 173°; N1-C2-C4-C5 26°; C2-C4-C5-O6 -28°; C4-C5-O7-C8 177°; C5-O7-C8-C9 -179°; hydrogen bond N1-H···O6 2.00 Å | 0.02 |
| 3 | H13-N1-C2-O3 173°; N1-C2-C4-C5 28°; C2-C4-C5-O6 -32°; C4-C5-O7-C8 179°; C5-O7-C8-C9 102°; hydrogen bond N1-H···O6 2.01 Å | 0.17 |
| 4 | H13-N1-C2-O3 -172°; N1-C2-C4-C5 -33°; C2-C4-C5-O6 40°; C4-C5-O7-C8 180°; C5-O7-C8-C9 -101°; hydrogen bond N1-H···O6 2.03 Å | 0.17 |
| 5 | H13-N1-C2-O3 -5°; N1-C2-C4-C5 -29°; C2-C4-C5-O6 31°; C4-C5-O7-C8 -176°; C5-O7-C8-C9 136°; hydrogen bond N1-H···O6 2.01 Å | 0.35 |

18
NC(=O)CC(=O)OCC(F)(F)F conformer 1, 0.00 kcal/mol
N -0.763 2.808 1.223
C -0.950 2.642 -0.104
O -1.238 3.544 -0.865
C -0.865 1.216 -0.635
C 0.065 0.263 0.060
O 0.349 0.259 1.230
O 0.542 -0.643 -0.823
C 1.344 -1.684 -0.287
C 0.513 -2.943 -0.183
F 1.248 -3.921 0.351
F -0.559 -2.759 0.587
F 0.087 -3.355 -1.377
H -0.776 3.748 1.574
H -0.383 2.058 1.776
H -0.626 1.270 -1.692
H -1.865 0.783 -0.555
H 2.160 -1.862 -0.980
H 1.716 -1.425 0.700

18
NC(=O)CC(=O)OCC(F)(F)F conformer 2, 0.02 kcal/mol
N -2.514 2.039 0.419
C -1.276 2.549 0.255
O -1.052 3.719 0.015
C -0.102 1.596 0.452
C -0.326 0.127 0.227
O -1.360 -0.481 0.356
O 0.824 -0.477 -0.117
C 0.718 -1.884 -0.287
C 2.094 -2.381 -0.652
F 2.535 -1.838 -1.785
F 2.986 -2.118 0.301
F 2.048 -3.706 -0.819
H -2.647 1.046 0.506
H -3.291 2.654 0.267
H 0.227 1.707 1.489
H 0.715 1.945 -0.171
H 0.395 -2.365 0.633
H 0.025 -2.130 -1.088

18
NC(=O)CC(=O)OCC(F)(F)F conformer 3, 0.17 kcal/mol
N -0.305 2.024 2.247
C 0.230 0.829 2.572
O 0.926 0.641 3.550
C -0.133 -0.355 1.681
C -0.482 -0.082 0.245
O -1.021 0.903 -0.190
O -0.143 -1.143 -0.520
C -0.438 -1.042 -1.905
C 0.829 -0.716 -2.663
F 1.366 0.431 -2.252
F 1.750 -1.668 -2.519
F 0.552 -0.605 -3.964
H -0.781 2.146 1.370
H -0.049 2.814 2.811
H 0.679 -1.072 1.737
H -1.010 -0.831 2.129
H -0.799 -2.011 -2.235
H -1.171 -0.263 -2.095

18
NC(=O)CC(=O)OCC(F)(F)F conformer 4, 0.17 kcal/mol
N 2.594 -1.247 -0.806
C 1.876 -1.877 0.148
O 2.361 -2.594 0.999
C 0.360 -1.713 0.080
C -0.164 -0.407 -0.445
O 0.288 0.222 -1.367
O -1.266 -0.030 0.242
C -1.858 1.200 -0.147
C -1.445 2.281 0.826
F -1.870 2.022 2.062
F -0.121 2.417 0.874
F -1.971 3.447 0.445
H 2.155 -0.572 -1.407
H 3.594 -1.310 -0.748
H -0.015 -2.493 -0.587
H -0.037 -1.910 1.070
H -1.546 1.488 -1.147
H -2.936 1.077 -0.092